## Calculated geometry (gas phase, Å, at the energy minimum)

26
C10H14O2
O 1.2909 -0.5534 0.9571
H 4.0216 -2.1351 -0.1765
C -3.7518 0.5073 0.9687
H 0.3831 -1.6584 -0.5236
H 0.8840 0.5865 -3.3675
H 1.5058 2.2693 -1.7479
C 0.8262 0.2971 -1.2809
C -0.9591 -0.2459 0.3192
H 0.2941 -1.0699 -2.7965
C 0.4129 -0.6279 -0.1516
C 2.5167 -1.1188 0.8162
C -2.6240 0.5703 1.9694
H -3.8707 -0.5068 0.5879
C -1.2586 0.1846 1.5473
H 0.6645 2.1355 -0.1920
H -3.5466 1.1584 0.1193
H 3.0745 -1.0166 1.7357
C 3.0257 -1.7298 -0.2535
C 0.6593 -0.0815 -2.5480
H 2.3025 1.5284 -0.3523
H -0.4965 0.2632 2.3099
C 1.3529 1.6376 -0.8762
H 2.5045 -1.8281 -1.1911
O -2.8194 0.9332 3.1138
H -4.6681 0.8224 1.4568
H -1.7244 -0.3215 -0.4440
SMILES: C=CO[C@@H](/C=C/C(C)=O)C(=C)C

10
C3H4BrFS
F 0.9159 0.9849 -1.3946
C 0.0616 -1.3557 0.1163
H -1.0388 0.9629 -0.9423
H -0.0242 2.0915 -0.0095
C 0.1325 0.0515 0.6364
S 1.2631 -2.4083 0.0604
Br -1.6987 -1.8013 -0.5136
C -0.0813 1.0942 -0.4419
H 1.1103 0.1936 1.0926
H -0.6404 0.1867 1.3961
SMILES: FCCC(=S)Br

21
C7H11NO2
H -1.8212 0.6059 -2.6637
H -0.2292 1.2840 0.6836
C -1.5963 0.7616 -1.6202
H -1.8160 1.7527 -1.2477
H 0.2260 -1.9205 0.6976
C -0.2863 -0.8367 2.4071
H 2.6737 0.0255 -0.6755
C -1.7997 -0.3842 -0.6712
O 2.3404 -0.6963 -0.1320
H 0.1475 -0.6017 -1.7052
H -2.1526 -0.1515 0.3230
C 0.4289 0.7770 -0.0314
H 0.7779 2.1573 -1.3587
O 1.2840 1.7298 -0.6641
H 1.8955 0.5059 1.4871
H -2.1575 -1.3181 -1.0758
H 1.4654 -1.8798 1.9503
C 0.7104 -1.2858 1.4382
N -1.0782 -0.4514 3.1560
C 1.3938 -0.1179 0.7401
C -0.4065 0.0442 -1.0376
SMILES: N#CC[C@@H](O)[C@@H](O)C1CC1

21
C7H11NO2
O -0.0244 -0.5752 1.7154
C -0.0352 -0.2338 0.3276
H -2.0329 2.5491 0.8159
C -1.8448 1.4782 0.7765
H 0.8402 -2.6692 -0.5575
H -0.8101 -0.8097 -0.1916
H 2.1308 -0.5153 -2.3708
C -2.8192 0.8490 -0.1116
N -3.5477 0.3285 -0.8434
H -0.3102 1.6045 -0.7321
H 2.6158 -2.2665 -0.6245
C 1.2879 -0.5043 -0.3195
H 2.1070 0.0981 0.0480
O 0.4837 1.9974 1.0811
H 0.3616 -0.9380 -2.2859
C -0.4070 1.2432 0.2916
C 1.6000 -1.9193 -0.7287
C 1.3099 -0.8767 -1.7722
H -1.9618 1.0700 1.7799
H 0.4473 -1.4055 1.8073
H 0.6093 1.4954 1.8943
SMILES: N#CC[C@@H](O)[C@H](O)C1CC1

17
C8H6ClNO
C -1.2233 -2.0948 -0.2473
O -0.6026 -2.8844 0.4259
H 1.4889 -1.8128 0.6127
H -2.1583 -2.3703 -0.7597
H 2.5340 -0.9626 2.5651
C 0.5192 1.2723 -0.2944
H 1.3995 1.7806 0.0692
C 1.2552 -0.7964 0.8935
C 0.3027 -0.0645 0.0479
C 1.8403 -0.3547 2.0074
N -1.7199 -0.0446 -1.2819
H -2.2237 1.7108 -2.2181
H -0.2347 2.9610 -1.3899
Cl 1.5451 1.1754 2.7505
C -0.3858 1.9285 -1.1113
C -1.4948 1.2314 -1.5784
C -0.8417 -0.6751 -0.4913
SMILES: O=Cc1ncccc1/C=C\Cl